**Conformers (calculated, gas phase, atoms numbered as in the SMILES, hydrogens last, machine-learned potential, ±0.1 kcal/mol)**

Nc1ccc([C@@H]2CC[C@H]2B(O)O)cc1:

conformer,shape,ΔE (kcal/mol)
1,H15-N1-C2-C3 27°; C4-C5-C6-C7 48°; C8-C9-B10-O11 156°; C9-B10-O11-H25 -1°; C9-B10-O12-H26 179°,0.00
2,H15-N1-C2-C3 155°; C4-C5-C6-C7 97°; C8-C9-B10-O11 -27°; C9-B10-O11-H25 -180°; C9-B10-O12-H26 -1°,0.89
3,H15-N1-C2-C3 -28°; C4-C5-C6-C7 46°; C8-C9-B10-O11 -173°; C9-B10-O11-H25 4°; C9-B10-O12-H26 176°,2.48
4,H15-N1-C2-C3 28°; C4-C5-C6-C7 -76°; C8-C9-B10-O11 -28°; C9-B10-O11-H25 0°; C9-B10-O12-H26 -1°,2.59
5,H15-N1-C2-C3 -156°; C4-C5-C6-C7 50°; C8-C9-B10-O11 73°; C9-B10-O11-H25 -177°; C9-B10-O12-H26 177°,3.97

COC(=O)c1csc(-c2ccccc2)n1:

conformer,shape,ΔE (kcal/mol)
1,C1-O2-C3-O4 0°; O2-C3-C5-C6 180°; S7-C8-C9-C10 1°,0.00
2,C1-O2-C3-O4 0°; O2-C3-C5-C6 0°; S7-C8-C9-C10 179°,0.57

C[C@@H]([C@@H]1CN1)[C@@H](C[C@@H]1[C@H]2NCC[C@@H]2S[C@@H]1OC#N)OC(F)(F)F:

conformer,shape,ΔE (kcal/mol)
1,C1-C2-C3-C4 30°; C1-C2-C6-C7 -55°; C2-C6-C7-C8 -168°; C6-C7-C8-C9 180°; S14-C15-O16-C17 -58°,0.00
2,C1-C2-C3-C4 -99°; C1-C2-C6-C7 -52°; C2-C6-C7-C8 -75°; C6-C7-C8-C9 -65°; S14-C15-O16-C17 64°; hydrogen bond N10-H···N5 2.18 Å,1.43
3,C1-C2-C3-C4 -80°; C1-C2-C6-C7 57°; C2-C6-C7-C8 176°; C6-C7-C8-C9 -170°; S14-C15-O16-C17 146°,1.63
4,C1-C2-C3-C4 -102°; C1-C2-C6-C7 -75°; C2-C6-C7-C8 177°; C6-C7-C8-C9 -178°; S14-C15-O16-C17 134°,1.85
5,C1-C2-C3-C4 46°; C1-C2-C6-C7 176°; C2-C6-C7-C8 -171°; C6-C7-C8-C9 -174°; S14-C15-O16-C17 150°,3.61